Bond dissociation enthalpies (computed, gas phase, 298.15 K, from a machine-learned potential, ±0.5 kcal/mol):

**CC(C)(C)C#N**

| bond | radicals formed | bond dissociation enthalpy (kcal/mol) |
| --- | --- | --- |
| C-C | tert-butyl radical, C[C](C)C + [C]#N | 118.2 |
| C-H | [CH2]C(C)(C)C#N + hydrogen atom, [H] | 103.6 |
| C-C | methyl radical, [CH3] + C[C](C)C#N | 80.1 |

**C#CC=CCc1ccc(C#N)cc1**

| bond | radicals formed | bond dissociation enthalpy (kcal/mol) |
| --- | --- | --- |
| C-C | [C]#C + [CH]=CCc1ccc(C#N)cc1 | 139.4 |
| C-C | C#CC=CCc1cc[c]cc1 + [C]#N | 134.3 |
| C-H | [C]#CC=CCc1ccc(C#N)cc1 + hydrogen atom, [H] | 130.4 |
| C-H | C#CC=CCc1c[c]c(C#N)cc1 + hydrogen atom, [H] | 114.3 |
| C-H | C#CC=CCc1[c]cc(C#N)cc1 + hydrogen atom, [H] | 113.3 |
| C-H | C#CC=[C]Cc1ccc(C#N)cc1 + hydrogen atom, [H] | 110.7 |
| C-H | C#C[C]=CCc1ccc(C#N)cc1 + hydrogen atom, [H] | 102.7 |
| C-C | [CH]=CC#C + [CH2]c1ccc(C#N)cc1 | 91.3 |
| C-C | C#CC=C[CH2] + N#Cc1cc[c]cc1 | 85.5 |
| C-H | C#CC=C[CH]c1ccc(C#N)cc1 + hydrogen atom, [H] | 79.5 |

**CSSCCCO**

| bond | radicals formed | bond dissociation enthalpy (kcal/mol) |
| --- | --- | --- |
| O-H | CSSCCC[O] + hydrogen atom, [H] | 104.9 |
| C-H | CSSC[CH]CO + hydrogen atom, [H] | 99.0 |
| C-H | [CH2]SSCCCO + hydrogen atom, [H] | 95.2 |
| C-O | [CH2]CCSSC + hydroxyl radical, [OH] | 94.9 |
| C-H | CSSCC[CH]O + hydrogen atom, [H] | 94.4 |
| C-H | CSS[CH]CCO + hydrogen atom, [H] | 94.1 |
| C-C | [CH2]CSSC + [CH2]O | 86.1 |
| C-C | [CH2]SSC + [CH2]CO | 85.0 |
| S-S | C[S] + OCCC[S] | 64.8 |
| C-S | CS[S] + [CH2]CCO | 60.0 |
| C-S | methyl radical, [CH3] + OCCCS[S] | 58.2 |

**CC(=O)CC(C)CC(C)(C)C**

| bond | radicals formed | bond dissociation enthalpy (kcal/mol) |
| --- | --- | --- |
| C-H | [CH2]C(C)(C)CC(C)CC(C)=O + hydrogen atom, [H] | 101.3 |
| C-H | [CH2]C(CC(C)=O)CC(C)(C)C + hydrogen atom, [H] | 100.9 |
| C-H | CC(=O)CC(C)[CH]C(C)(C)C + hydrogen atom, [H] | 97.7 |
| C-H | [CH2]C(=O)CC(C)CC(C)(C)C + hydrogen atom, [H] | 96.4 |
| C-H | C[C](CC(C)=O)CC(C)(C)C + hydrogen atom, [H] | 94.5 |
| C-H | CC(=O)[CH]C(C)CC(C)(C)C + hydrogen atom, [H] | 90.5 |
| C-C | C[CH]CC(C)=O + [CH2]C(C)(C)C | 85.9 |
| C-C | CC(=O)C[CH]CC(C)(C)C + methyl radical, [CH3] | 85.6 |
| C-C | C[C](C)CC(C)CC(C)=O + methyl radical, [CH3] | 84.9 |
| C-C | methyl radical, [CH3] + CC(C[C]=O)CC(C)(C)C | 84.3 |
| C-C | [CH2]C(C)CC(C)=O + tert-butyl radical, C[C](C)C | 84.1 |
| C-C | acetyl radical, C[C]=O + [CH2]C(C)CC(C)(C)C | 83.7 |
| C-C | [CH2]C(C)=O + C[CH]CC(C)(C)C | 80.4 |

**CC(Cl)N=[N+]=[N-]**

| bond | radicals formed | bond dissociation enthalpy (kcal/mol) |
| --- | --- | --- |
| C-H | [CH2]C(Cl)N=[N+]=[N-] + hydrogen atom, [H] | 102.5 |
| C-H | C[C](Cl)N=[N+]=[N-] + hydrogen atom, [H] | 90.8 |
| C-C | methyl radical, [CH3] + [N-]=[N+]=N[CH]Cl | 83.7 |
| C-Cl | C[CH]N=[N+]=[N-] + chlorine atom, [Cl] | 76.1 |
| C-N | C[CH]Cl + [N]=[N+]=[N-] | 70.9 |

**Cc1ccc(C=CC=CC(C)C)cc1**

| bond | radicals formed | bond dissociation enthalpy (kcal/mol) |
| --- | --- | --- |
| C-C | Cc1cc[c]cc1 + [CH]=CC=CC(C)C | 118.3 |
| C-C | [CH]=Cc1ccc(C)cc1 + [CH]=CC(C)C | 117.4 |
| C-H | Cc1c[c]c(C=CC=CC(C)C)cc1 + hydrogen atom, [H] | 112.7 |
| C-H | Cc1[c]cc(C=CC=CC(C)C)cc1 + hydrogen atom, [H] | 112.4 |
| C-H | Cc1ccc(C=CC=[C]C(C)C)cc1 + hydrogen atom, [H] | 109.1 |
| C-H | Cc1ccc([C]=CC=CC(C)C)cc1 + hydrogen atom, [H] | 105.8 |
| C-C | methyl radical, [CH3] + CC(C)C=CC=Cc1cc[c]cc1 | 103.4 |
| C-H | Cc1ccc(C=[C]C=CC(C)C)cc1 + hydrogen atom, [H] | 101.9 |
| C-H | [CH2]C(C)C=CC=Cc1ccc(C)cc1 + hydrogen atom, [H] | 101.9 |
| C-C | [CH]=CC=Cc1ccc(C)cc1 + isopropyl radical, C[CH]C | 100.3 |
| C-H | Cc1ccc(C=C[C]=CC(C)C)cc1 + hydrogen atom, [H] | 97.2 |
| C-H | [CH2]c1ccc(C=CC=CC(C)C)cc1 + hydrogen atom, [H] | 87.7 |
| C-H | C[C](C)C=CC=Cc1ccc(C)cc1 + hydrogen atom, [H] | 75.3 |
| C-C | C[CH]C=CC=Cc1ccc(C)cc1 + methyl radical, [CH3] | 66.2 |

**COCC(=O)C(=O)c1ccc(Cl)cc1**

| bond | radicals formed | bond dissociation enthalpy (kcal/mol) |
| --- | --- | --- |
| C-H | COCC(=O)C(=O)c1c[c]c(Cl)cc1 + hydrogen atom, [H] | 114.6 |
| C-H | COCC(=O)C(=O)c1[c]cc(Cl)cc1 + hydrogen atom, [H] | 112.5 |
| C-H | [CH2]OCC(=O)C(=O)c1ccc(Cl)cc1 + hydrogen atom, [H] | 97.3 |
| C-Cl | COCC(=O)C(=O)c1cc[c]cc1 + chlorine atom, [Cl] | 96.8 |
| C-C | COCC(=O)[C]=O + Clc1cc[c]cc1 | 95.6 |
| C-O | methyl radical, [CH3] + [O]CC(=O)C(=O)c1ccc(Cl)cc1 | 83.8 |
| C-H | CO[CH]C(=O)C(=O)c1ccc(Cl)cc1 + hydrogen atom, [H] | 81.5 |
| C-C | [CH2]OC + O=[C]C(=O)c1ccc(Cl)cc1 | 75.9 |
| C-O | methoxy radical, C[O] + [CH2]C(=O)C(=O)c1ccc(Cl)cc1 | 75.9 |
| C-C | COC[C]=O + O=[C]c1ccc(Cl)cc1 | 71.5 |

**CC(=O)Oc1ccc(CO)nn1**

| bond | radicals formed | bond dissociation enthalpy (kcal/mol) |
| --- | --- | --- |
| C-H | CC(=O)Oc1[c]cc(CO)nn1 + hydrogen atom, [H] | 113.1 |
| C-H | CC(=O)Oc1c[c]c(CO)nn1 + hydrogen atom, [H] | 112.1 |
| O-H | CC(=O)Oc1ccc(C[O])nn1 + hydrogen atom, [H] | 106.4 |
| C-C | CC(=O)Oc1cc[c]nn1 + [CH2]O | 99.6 |
| C-O | CC([O])=O + OCc1cc[c]nn1 | 98.9 |
| C-H | [CH2]C(=O)Oc1ccc(CO)nn1 + hydrogen atom, [H] | 98.6 |
| C-C | methyl radical, [CH3] + O=[C]Oc1ccc(CO)nn1 | 93.8 |
| C-O | [CH2]c1ccc(OC(C)=O)nn1 + hydroxyl radical, [OH] | 84.9 |
| C-O | acetyl radical, C[C]=O + [O]c1ccc(CO)nn1 | 82.7 |
| C-H | CC(=O)Oc1ccc([CH]O)nn1 + hydrogen atom, [H] | 80.1 |